**Conformers (computed, isolated molecules, atoms numbered as in the SMILES, hydrogens last, machine-learned potential, ±0.4 kJ/mol)**

N/C=C/OCC1CC1

conformer,shape,relative energy (kJ/mol)
1,H9-N1-C2-C3 132°; C2-C3-O4-C5 2°; C3-O4-C5-C6 180°; O4-C5-C6-C7 -82°,0.0
2,H9-N1-C2-C3 -9°; C2-C3-O4-C5 -3°; C3-O4-C5-C6 -179°; O4-C5-C6-C7 35°,2.3
3,H9-N1-C2-C3 138°; C2-C3-O4-C5 -132°; C3-O4-C5-C6 -173°; O4-C5-C6-C7 -83°,4.5
4,H9-N1-C2-C3 128°; C2-C3-O4-C5 2°; C3-O4-C5-C6 77°; O4-C5-C6-C7 148°,4.8
5,H9-N1-C2-C3 139°; C2-C3-O4-C5 -132°; C3-O4-C5-C6 70°; O4-C5-C6-C7 148°,4.8

19
N/C=C/OCC1CC1 conformer 1, 0.0 kJ/mol
N 1.35 -3.48 -1.05
C 0.81 -2.21 -0.72
C 1.56 -1.18 -0.32
O 1.15 0.11 -0.11
C -0.23 0.35 -0.29
C -0.51 1.79 -0.02
C -0.67 2.24 1.40
C -1.87 2.15 0.50
H 0.84 -4.23 -0.60
H 2.32 -3.56 -0.80
H -0.25 -2.11 -0.90
H 2.62 -1.28 -0.16
H -0.80 -0.28 0.40
H -0.52 0.08 -1.31
H -0.04 2.48 -0.70
H -0.30 3.22 1.67
H -0.57 1.49 2.17
H -2.57 1.35 0.67
H -2.31 3.07 0.15

19
N/C=C/OCC1CC1 conformer 2, 2.3 kJ/mol
N 3.28 -1.07 1.65
C 2.15 -0.45 1.07
C 1.01 -1.10 0.82
O -0.08 -0.62 0.15
C -0.01 0.73 -0.26
C -1.29 1.10 -0.95
C -2.60 0.52 -0.50
C -2.00 0.10 -1.82
H 3.08 -2.00 1.98
H 3.65 -0.53 2.42
H 2.31 0.58 0.77
H 0.86 -2.12 1.12
H 0.15 1.37 0.61
H 0.84 0.85 -0.94
H -1.31 2.13 -1.28
H -2.56 -0.21 0.29
H -3.46 1.16 -0.51
H -1.58 -0.89 -1.88
H -2.46 0.46 -2.73

19
N/C=C/OCC1CC1 conformer 3, 4.5 kJ/mol
N -3.96 0.93 -0.01
C -2.58 1.00 -0.29
C -1.61 0.67 0.56
O -0.29 0.76 0.20
C 0.45 -0.42 0.51
C 1.89 -0.17 0.25
C 2.42 -0.33 -1.14
C 2.76 -1.35 -0.09
H -4.46 1.73 -0.35
H -4.15 0.80 0.97
H -2.32 1.31 -1.29
H -1.80 0.34 1.58
H 0.28 -0.68 1.57
H 0.09 -1.25 -0.10
H 2.34 0.61 0.85
H 1.70 -0.62 -1.90
H 3.19 0.34 -1.48
H 2.29 -2.32 -0.15
H 3.77 -1.36 0.29

19
N/C=C/OCC1CC1 conformer 4, 4.8 kJ/mol
N -1.37 2.02 -2.53
C -1.03 1.09 -1.52
C -1.52 1.15 -0.28
O -1.39 0.24 0.73
C -0.60 -0.91 0.45
C 0.87 -0.64 0.49
C 1.77 -1.76 0.95
C 1.54 -0.57 1.83
H -0.56 2.41 -2.97
H -1.95 2.77 -2.18
H -0.40 0.28 -1.85
H -2.15 1.98 0.04
H -0.91 -1.33 -0.51
H -0.86 -1.62 1.23
H 1.27 0.00 -0.28
H 2.73 -1.87 0.48
H 1.29 -2.69 1.24
H 0.91 -0.69 2.70
H 2.35 0.13 1.96

N/C=C\OCC1CC1

conformer,shape,relative energy (kJ/mol)
1,H9-N1-C2-C3 145°; C2-C3-O4-C5 155°; C3-O4-C5-C6 177°; O4-C5-C6-C7 82°,0.0
2,H9-N1-C2-C3 19°; C2-C3-O4-C5 155°; C3-O4-C5-C6 -179°; O4-C5-C6-C7 -151°,0.5
3,H9-N1-C2-C3 -144°; C2-C3-O4-C5 -152°; C3-O4-C5-C6 72°; O4-C5-C6-C7 -161°,0.8
4,H9-N1-C2-C3 -145°; C2-C3-O4-C5 172°; C3-O4-C5-C6 74°; O4-C5-C6-C7 -165°,2.2
5,H9-N1-C2-C3 146°; C2-C3-O4-C5 158°; C3-O4-C5-C6 180°; O4-C5-C6-C7 -34°,3.0

19
N/C=C\OCC1CC1 conformer 1, 0.0 kJ/mol
N 2.54 -0.48 -2.09
C 2.74 0.53 -1.14
C 1.79 0.98 -0.32
O 0.50 0.53 -0.46
C -0.27 0.60 0.73
C -1.66 0.15 0.43
C -1.95 -1.32 0.40
C -2.46 -0.48 1.54
H 3.06 -0.34 -2.94
H 1.56 -0.62 -2.28
H 3.74 0.92 -1.04
H 1.98 1.71 0.45
H 0.18 -0.05 1.49
H -0.25 1.62 1.11
H -2.20 0.77 -0.27
H -1.13 -1.99 0.60
H -2.67 -1.68 -0.32
H -1.97 -0.59 2.50
H -3.51 -0.26 1.59

19
N/C=C\OCC1CC1 conformer 2, 0.5 kJ/mol
N -1.88 1.91 -2.22
C -2.14 2.02 -0.85
C -1.46 1.36 0.09
O -0.54 0.42 -0.27
C 0.47 0.20 0.71
C 1.42 -0.82 0.20
C 2.14 -1.68 1.20
C 1.06 -2.27 0.33
H -1.35 1.08 -2.44
H -2.70 1.98 -2.79
H -2.90 2.74 -0.56
H -1.64 1.51 1.15
H 0.00 -0.15 1.64
H 0.98 1.15 0.92
H 1.98 -0.53 -0.68
H 1.91 -1.54 2.25
H 3.16 -1.95 0.99
H 0.11 -2.50 0.79
H 1.36 -2.94 -0.47

19
N/C=C\OCC1CC1 conformer 3, 0.8 kJ/mol
N 0.68 -0.58 3.14
C 1.17 0.40 2.27
C 0.50 0.87 1.22
O -0.81 0.50 1.02
C -1.23 0.50 -0.33
C -0.63 -0.62 -1.14
C -0.63 -0.49 -2.63
C 0.66 -0.41 -1.86
H 0.96 -0.44 4.10
H -0.32 -0.69 3.06
H 2.18 0.74 2.44
H 0.92 1.58 0.52
H -0.98 1.46 -0.80
H -2.31 0.41 -0.30
H -0.81 -1.61 -0.73
H -0.82 -1.37 -3.22
H -1.01 0.43 -3.05
H 1.35 -1.24 -1.93
H 1.13 0.56 -1.78

19
N/C=C\OCC1CC1 conformer 4, 2.2 kJ/mol
N -2.55 2.50 -0.50
C -2.10 1.36 -1.17
C -1.20 0.52 -0.66
O -0.73 0.72 0.62
C 0.08 -0.32 1.13
C 1.45 -0.37 0.53
C 2.26 -1.62 0.73
C 1.74 -1.27 -0.64
H -3.53 2.71 -0.67
H -2.36 2.47 0.49
H -2.46 1.20 -2.17
H -0.79 -0.31 -1.22
H 0.14 -0.12 2.20
H -0.42 -1.29 1.00
H 1.98 0.57 0.56
H 1.79 -2.44 1.24
H 3.32 -1.51 0.92
H 0.93 -1.87 -1.02
H 2.45 -0.92 -1.38

O=[N+]([O-])C/C=C/c1cccc(Cl)c1

conformer,shape,relative energy (kJ/mol)
1,O1-N2-C4-C5 58°; N2-C4-C5-C6 118°; C5-C6-C7-C8 13°,0.0
2,O1-N2-C4-C5 -116°; N2-C4-C5-C6 117°; C5-C6-C7-C8 167°,0.1
3,O1-N2-C4-C5 86°; N2-C4-C5-C6 -2°; C5-C6-C7-C8 164°,5.0

CP(C)CC(=O)NCCc1ccccc1

conformer,shape,relative energy (kJ/mol)
1,C1-P2-C4-C5 -77°; P2-C4-C5-O6 76°; C4-C5-N7-C8 170°; C5-N7-C8-C9 -84°; N7-C8-C9-C10 -62°,0.0
2,C1-P2-C4-C5 38°; P2-C4-C5-O6 74°; C4-C5-N7-C8 -176°; C5-N7-C8-C9 75°; N7-C8-C9-C10 57°,2.0
3,C1-P2-C4-C5 72°; P2-C4-C5-O6 -121°; C4-C5-N7-C8 -178°; C5-N7-C8-C9 86°; N7-C8-C9-C10 62°,2.5
4,C1-P2-C4-C5 -179°; P2-C4-C5-O6 150°; C4-C5-N7-C8 -179°; C5-N7-C8-C9 -67°; N7-C8-C9-C10 -52°,2.9
5,C1-P2-C4-C5 -72°; P2-C4-C5-O6 143°; C4-C5-N7-C8 -172°; C5-N7-C8-C9 77°; N7-C8-C9-C10 58°,3.6

OCCOCCc1nnsc1Br

conformer,shape,relative energy (kJ/mol)
1,H13-O1-C2-C3 73°; O1-C2-C3-O4 -72°; C2-C3-O4-C5 131°; C3-O4-C5-C6 -85°; O4-C5-C6-C7 -63°; hydrogen bond O1-H···N8 1.99 Å,0.0
2,H13-O1-C2-C3 -53°; O1-C2-C3-O4 59°; C2-C3-O4-C5 -179°; C3-O4-C5-C6 -179°; O4-C5-C6-C7 61°,1.4
3,H13-O1-C2-C3 -57°; O1-C2-C3-O4 60°; C2-C3-O4-C5 -167°; C3-O4-C5-C6 162°; O4-C5-C6-C7 -62°,5.1
4,H13-O1-C2-C3 -52°; O1-C2-C3-O4 62°; C2-C3-O4-C5 -175°; C3-O4-C5-C6 -179°; O4-C5-C6-C7 180°,6.0
5,H13-O1-C2-C3 -51°; O1-C2-C3-O4 60°; C2-C3-O4-C5 -169°; C3-O4-C5-C6 -78°; O4-C5-C6-C7 -179°,9.3

NC#CCc1ccccc1

conformer,shape,relative energy (kJ/mol)
1,C3-C4-C5-C6 -89°,0.0
2,C3-C4-C5-C6 89°,0.2
3,C3-C4-C5-C6 -91°,0.6

19
NC#CCc1ccccc1 conformer 1, 0.0 kJ/mol
N -0.76 -2.23 3.48
C -0.97 -1.71 2.24
C -1.23 -1.29 1.14
C -1.49 -0.75 -0.20
C -0.38 0.15 -0.70
C -0.40 1.51 -0.43
C 0.64 2.33 -0.87
C 1.70 1.79 -1.57
C 1.73 0.43 -1.85
C 0.70 -0.39 -1.41
H 0.01 -2.87 3.51
H -0.66 -1.52 4.19
H -1.63 -1.58 -0.89
H -2.43 -0.19 -0.19
H -1.23 1.93 0.12
H 0.61 3.39 -0.65
H 2.51 2.43 -1.92
H 2.56 0.01 -2.40
H 0.72 -1.45 -1.62

19
NC#CCc1ccccc1 conformer 2, 0.2 kJ/mol
N 1.34 -1.61 3.63
C 1.07 -1.56 2.30
C 0.80 -1.59 1.12
C 0.48 -1.57 -0.31
C -0.10 -0.25 -0.75
C 0.73 0.78 -1.19
C 0.20 2.00 -1.58
C -1.18 2.21 -1.54
C -2.02 1.19 -1.11
C -1.48 -0.04 -0.72
H 2.32 -1.60 3.84
H 0.87 -0.88 4.15
H 1.38 -1.78 -0.88
H -0.23 -2.37 -0.53
H 1.80 0.62 -1.22
H 0.85 2.79 -1.92
H -1.59 3.16 -1.85
H -3.09 1.34 -1.08
H -2.13 -0.83 -0.38

19
NC#CCc1ccccc1 conformer 3, 0.6 kJ/mol
N 0.68 -1.41 3.82
C -0.01 -1.29 2.65
C -0.57 -1.22 1.58
C -1.22 -1.10 0.27
C -0.49 -0.12 -0.62
C -0.86 1.22 -0.64
C -0.17 2.13 -1.45
C 0.89 1.70 -2.24
C 1.26 0.36 -2.23
C 0.57 -0.55 -1.42
H 0.16 -1.88 4.54
H 1.03 -0.52 4.16
H -1.24 -2.08 -0.21
H -2.25 -0.78 0.40
H -1.68 1.56 -0.03
H -0.47 3.17 -1.46
H 1.42 2.40 -2.87
H 2.07 0.01 -2.84
H 0.86 -1.59 -1.41